Distorted molecules, calculated positions (Å) and forces (eV/Å, ±0.009). Atoms in the order of the SMILES, hydrogens last

# CN(CCF)C(=O)CC1CC1

Energy above the relaxed shape: 0.469 eV

atom x y z Fx Fy Fz
C1 1.250 0.616 -1.512 -0.137 1.819 0.449
N2 0.821 -0.633 -0.988 -0.651 -0.640 0.517
C3 1.815 -1.621 -0.707 0.978 -1.956 -2.322
C4 2.367 -1.597 0.681 1.036 -0.030 -1.256
F5 3.022 -0.387 0.853 0.250 0.169 0.303
C6 -0.428 -0.903 -0.536 -1.260 -0.560 1.291
O7 -0.723 -1.964 0.054 0.777 1.128 -0.926
C8 -1.511 0.168 -0.652 1.938 0.896 1.080
C9 -1.349 1.273 0.410 0.174 -1.827 0.343
C10 -2.523 1.856 1.048 -2.718 0.507 -0.631
C11 -1.748 0.904 1.855 0.518 -0.513 -0.326
H12 0.382 1.231 -1.825 0.635 -0.338 0.412
H13 1.829 0.461 -2.398 0.511 -0.183 -0.558
H14 1.887 1.184 -0.776 -0.720 -0.477 -0.703
H15 1.364 -2.648 -0.912 0.511 1.256 0.442
H16 2.656 -1.508 -1.493 -1.128 -0.042 1.339
H17 3.091 -2.415 0.785 -0.170 0.242 0.226
H18 1.582 -1.655 1.373 -0.936 -0.167 1.130
H19 -2.413 -0.322 -0.464 -1.436 -0.770 0.034
H20 -1.488 0.620 -1.609 -0.316 0.365 -1.106
H21 -0.494 1.880 0.340 0.939 0.657 -0.210
H22 -3.511 1.530 0.652 0.827 0.142 0.419
H23 -2.557 2.898 1.309 0.294 0.196 0.086
H24 -2.138 -0.097 1.979 0.019 0.085 0.043
H25 -1.155 1.273 2.677 0.065 0.039 -0.077

# O=C(O)/C=C\C1CCC1

Energy above the relaxed shape: 5.170 eV

atom x y z Fx Fy Fz
O1 1.710 -1.285 1.686 -4.779 2.317 2.162
C2 0.577 -0.945 2.370 9.205 -4.455 -5.292
O3 0.567 -1.379 3.560 -1.330 -0.514 5.031
C4 -0.620 -0.481 1.834 -1.631 -0.174 7.977
C5 -0.787 0.002 0.674 -8.476 4.520 1.989
C6 0.104 0.167 -0.261 -0.770 1.962 -9.357
C7 -0.649 -0.411 -1.787 3.952 0.855 0.704
C8 0.337 0.634 -2.533 -6.343 2.881 4.148
C9 0.347 1.489 -1.084 5.851 -3.727 -0.208
H10 1.355 -1.783 4.004 -0.578 0.819 -1.826
H11 -1.232 -0.263 2.845 0.117 -0.610 -3.011
H12 -1.875 0.632 0.621 2.820 -1.740 -0.371
H13 0.841 -0.471 -0.224 4.515 -2.559 0.563
H14 -0.537 -1.451 -2.058 0.320 -0.302 0.246
H15 -1.665 -0.211 -1.692 -1.641 0.999 -0.303
H16 -0.234 1.281 -3.224 1.076 -0.704 -0.421
H17 1.262 0.319 -2.699 3.533 -1.539 -1.360
H18 1.422 1.985 -0.741 -3.155 -0.692 -1.037
H19 -0.504 2.014 -1.114 -2.688 2.664 0.366